**Geometry and vibrations of C[C@@H]1C[N@]1S(C)(=O)=O, C4H9NO2S (computed, gas phase, Å, at the energy minimum)**

Frequencies (harmonic, cm-1): 70, 159, 210, 227, 243, 267, 327, 379, 396, 486, 508, 574, 636, 783, 808, 895, 929, 983, 986, 1014, 1064, 1133, 1137, 1170, 1191, 1211, 1304, 1360, 1379, 1408, 1439, 1462, 1465, 1500, 1508, 1514, 3053, 3069, 3130, 3132, 3145, 3164, 3172, 3189, 3234
Zero-point energy: 86.4 kcal/mol
Entropy at 298.15 K (vibrations below 60 cm^-1 counted as 60): 376.4 J/(mol K)
Rotational constants (GHz): 3.034, 1.558, 1.374

17
C4H9NO2S
C 0.9888 1.5758 -1.2099
N -0.6602 -0.2547 -0.3461
H -0.7897 1.5209 0.9022
H 1.4201 1.6671 -0.2160
H 1.6661 0.9895 -1.8266
H -0.8731 0.8667 -2.1236
O 1.5412 -1.4119 -0.2962
H -0.6531 -2.9051 0.5295
H 0.8961 2.5708 -1.6440
O 0.9364 -0.0004 1.6437
S 0.5498 -0.8956 0.5922
C -0.3733 0.9415 -1.1667
H -2.3059 1.0997 -0.0554
H -1.1661 -1.8435 1.8807
H 0.3784 -2.7323 1.9833
C -1.2310 1.0486 0.0346
C -0.3245 -2.2370 1.3183